Conformers of O=C(OCc1cn[nH]c1)[C@@]12CCSCC[C@H]1CCCCS2 (computed, gas phase, atoms numbered as in the SMILES, hydrogens last, ±0.1 kcal/mol)

conformer: shape | ΔE (kcal/mol)
- 1: O1-C2-O3-C4 3°; C2-O3-C4-C5 78°; O3-C4-C5-C6 87°; O1-C2-C10-C11 -159° | 0.00
- 2: O1-C2-O3-C4 6°; C2-O3-C4-C5 77°; O3-C4-C5-C6 -92°; O1-C2-C10-C11 -159° | 0.24
- 3: O1-C2-O3-C4 -10°; C2-O3-C4-C5 -72°; O3-C4-C5-C6 104°; O1-C2-C10-C11 -155° | 0.43
- 4: O1-C2-O3-C4 8°; C2-O3-C4-C5 78°; O3-C4-C5-C6 96°; O1-C2-C10-C11 15° | 1.88
- 5: O1-C2-O3-C4 3°; C2-O3-C4-C5 83°; O3-C4-C5-C6 -79°; O1-C2-C10-C11 22° | 2.43